Relaxed molecules: calculated positions (Å); atoms in the order of the SMILES, hydrogens last

atom x y z
O1 0.922 1.190 -1.349
C2 0.004 0.530 -0.918
O3 -1.288 0.755 -1.113
C4 -1.623 1.889 -1.942
C5 -1.921 3.114 -1.106
C6 -0.725 3.634 -0.322
O7 0.355 3.993 -1.159
O8 0.128 -0.554 -0.166
C9 1.488 -0.928 0.134
C10 1.451 -2.190 0.949
C11 0.672 -3.418 0.428
C12 0.288 -3.725 1.893
C13 0.598 -2.251 2.236
H14 -2.504 1.571 -2.493
H15 -0.809 2.072 -2.638
H16 -2.739 2.892 -0.416
H17 -2.261 3.896 -1.786
H18 -1.017 4.533 0.218
H19 -0.410 2.897 0.423
H20 0.804 3.175 -1.400
H21 1.961 -0.110 0.677
H22 2.023 -1.071 -0.804
H23 2.483 -2.470 1.172
H24 -0.198 -3.102 -0.145
H25 1.223 -4.170 -0.131
H26 -0.717 -4.090 2.087
H27 1.009 -4.397 2.356
H28 1.089 -2.034 3.182
H29 -0.290 -1.630 2.134

Bonds of each atom but hydrogen, with their lengths:
O1: C2 1.210
C2: O1 1.210, O3 1.326, O8 1.325
O3: C2 1.326, C4 1.444
C4: O3 1.444, C5 1.513, H14 1.087, H15 1.087
C5: C4 1.513, C6 1.522, H16 1.093, H17 1.091
C6: C5 1.522, O7 1.413, H18 1.089, H19 1.094
O7: C6 1.413, H20 0.964
O8: C2 1.325, C9 1.442
C9: O8 1.442, C10 1.503, H21 1.090, H22 1.089
C10: C9 1.503, C11 1.545, C13 1.545, H23 1.092
C11: C10 1.545, C12 1.545, H24 1.089, H25 1.087
C12: C11 1.545, C13 1.545, H26 1.087, H27 1.089
C13: C10 1.545, C12 1.545, H28 1.088, H29 1.088

Double bond: O1=C2

SMILES: O=C(OCCCO)OCC1CCC1

atom x y z
N1 2.952 1.037 1.154
C2 2.168 1.566 0.487
C3 1.129 2.175 -0.349
C4 0.613 1.237 -1.413
C5 0.021 0.072 -1.150
O6 -0.357 -0.745 -2.165
C7 -0.174 -0.477 0.229
O8 -1.438 -1.168 0.216
C9 -1.679 -1.930 1.296
F10 -1.647 -1.222 2.426
F11 -0.792 -2.918 1.429
F12 -2.880 -2.460 1.163
H13 0.331 2.518 0.311
H14 1.549 3.064 -0.815
H15 0.767 1.506 -2.447
H16 -0.991 -1.382 -1.822
H17 -0.197 0.310 0.979
H18 0.622 -1.183 0.473

Bonds of each atom but hydrogen, with their lengths:
N1: C2 1.157
C2: N1 1.157, C3 1.466
C3: C2 1.466, C4 1.509, H13 1.091, H14 1.088
C4: C3 1.509, C5 1.333, H15 1.079
C5: C4 1.333, O6 1.357, C7 1.497
O6: C5 1.357, H16 0.962
C7: C5 1.497, O8 1.441, H17 1.087, H18 1.092
O8: C7 1.441, C9 1.344
C9: O8 1.344, F10 1.334, F11 1.334, F12 1.319
F10: C9 1.334
F11: C9 1.334
F12: C9 1.319

Double bond: C4=C5
Triple bond: N1#C2

C4=C5 E: C3 and O6 on opposite sides

SMILES: N#CC/C=C(/O)COC(F)(F)F